# Reaction thermochemistry (computed, gas phase, 298.15 K, from a machine-learned potential, ±0.8 kcal/mol)

reaction	type	reaction enthalpy (kcal/mol)	ΔG (kcal/mol)
NCOC(=O)CN + 2 O → NCOC(=O)C[N+](=O)[O-] + 3 [H][H]	reverse of the reduction of the nitro group with hydrogen	108.8	105.6
NCOC(=O)C(Cl)c1ccccc1 + Cl → NCOC(=O)Cc1ccccc1 + ClCl	reverse of the chlorination of a saturated carbon	25.5	24.8
Nc1ccc(CC(=O)OCB(O)O)c([N+](=O)[O-])c1 + O → Nc1ccc(CC(=O)OCB(O)O)cc1 + O[N+](=O)[O-]	reverse of the nitration of the aromatic ring with nitric acid	31.0	28.3
Nc1ccc(C(Cl)C(=O)OCC(F)(F)F)cc1 + Cl → Nc1ccc(CC(=O)OCC(F)(F)F)cc1 + ClCl	reverse of the chlorination of a saturated carbon	25.3	24.6
Nc1ccc(CC(=O)OCCO)cc1 → Nc1ccc(CC(=O)OCC=O)cc1 + [H][H]	reverse of the hydrogenation of the C=O bond	21.2	11.9
Nc1ccc(COC(=O)CCO)cc1Cl + Cl → Nc1ccc(COC(=O)CCO)cc1 + ClCl	reverse of the chlorination of the aromatic ring	30.4	29.4
CCB(O)O + O=COCC1CCC1 → O=C(CB(O)O)OCC1CCC1 + C	reverse of the exchange of groups with methane	-15.5	-12.3
CCBr + O=COCBr → O=C(CBr)OCBr + C	reverse of the exchange of groups with methane	-6.3	-4.2